## Geometry (calculated, gas phase, Å, at the energy minimum)

23
C5H12O5S
O 0.88 1.50 -1.06
H 1.38 -2.74 -0.27
H 1.83 -0.36 0.82
S 0.07 1.75 0.11
C -0.66 -0.96 0.52
O 1.33 0.01 1.58
C -0.21 -1.42 -0.87
H -2.24 2.02 0.45
C 0.03 0.23 1.18
H 1.35 -2.36 -1.99
H -1.73 -0.74 0.49
H -0.36 -0.62 -1.61
H 1.97 -0.15 -1.20
H -0.53 -1.78 1.23
O 2.21 -0.96 -0.73
H -0.24 1.25 2.75
O 0.41 2.84 0.98
H -1.88 1.18 -1.10
H -0.88 -2.23 -1.17
C 1.21 -1.94 -0.99
O -0.74 0.57 2.28
H -1.60 2.93 -0.95
C -1.60 1.98 -0.43
SMILES: CS(=O)(=O)C(O)(O)CCCO

26
C8H14O4
H -1.13 -0.04 -1.25
H 1.67 1.13 0.07
H -0.59 -0.64 -3.98
C 0.04 0.20 -3.67
C 0.70 -0.09 -2.35
H -0.62 1.06 -3.55
H 0.79 0.41 -4.43
C -0.03 2.98 0.77
H -0.83 -2.69 3.87
H -0.48 -1.64 -1.52
O -0.31 1.67 0.31
C 0.77 0.80 0.59
C 0.42 -0.59 0.12
H 1.33 -1.20 0.14
O 1.89 0.07 -2.18
H 0.85 3.39 0.26
H 0.98 0.78 1.67
H 0.14 2.99 1.85
H -1.97 -1.54 3.13
C -1.22 -2.30 2.94
C -0.10 -1.72 2.13
H -0.89 3.59 0.53
O -0.56 -1.19 0.98
O 1.06 -1.71 2.45
C -0.21 -0.61 -1.26
H -1.70 -3.10 2.37
SMILES: COC[C@H](CC(C)=O)OC(C)=O

19
C5H10O4
H 1.48 -1.23 1.33
C -0.77 -0.10 0.56
H -0.01 -0.10 2.58
H 1.75 1.53 -2.10
H -1.73 -0.51 -1.33
H 0.20 -2.27 -0.31
C -0.32 -0.82 1.83
H -1.57 0.59 0.81
O 1.53 0.63 0.38
O -0.01 1.49 -1.00
H -2.08 -1.69 -0.05
H 1.57 2.84 -0.92
O -0.27 -1.87 -1.06
O 0.71 -1.76 1.59
C -1.29 -1.07 -0.50
H 0.56 2.83 -2.39
C 0.38 0.70 -0.01
H -1.16 -1.39 2.23
C 1.05 2.22 -1.64
SMILES: COC(=O)C(CO)CO

18
C4H7N3O2S2
H 0.55 0.94 -2.75
H 2.77 -0.85 -2.09
S 1.55 -0.22 1.83
H -3.51 -0.14 1.90
N 0.12 0.03 -0.23
N 2.27 -0.52 0.38
H -2.31 -1.45 1.71
H 2.10 1.39 -2.54
S -1.36 0.68 1.97
O -1.05 0.43 3.34
O -1.71 1.99 1.52
C -2.59 -0.45 1.41
H -2.67 -0.36 0.34
C 0.07 0.15 1.07
C 1.73 -0.55 -2.03
H 1.12 -1.36 -2.42
C 1.39 -0.36 -0.58
N 1.51 0.63 -2.85
SMILES: CS(=O)(=O)c1nc(CN)ns1